Reaction thermochemistry, calculated (gas phase, 298.15 K, ±0.6 to 1.2 kcal/mol)

| reaction | type | heat of reaction (kcal/mol) | Gibbs energy of reaction (kcal/mol) |
| --- | --- | --- | --- |
| N#CCCCCC(Cl)C=O + hydrogen chloride (Cl) = N#CCCCCCC=O + chlorine (ClCl) | reverse of the chlorination of a saturated carbon | 27.9 | 26.9 |
| CCCC#N + CCCC=O = N#CCCCCCC=O + methane (C) | reverse of the exchange of groups with methane | -2.7 | -0.6 |
| CC(Cl)C1CCN(O)C1 = C=CC1CCN(O)C1 + hydrogen chloride (Cl) | reverse of the addition of hydrogen chloride to the C=C bond | 18.3 | 7.0 |
| CC(O)C1CCN(O)C1 = C=CC1CCN(O)C1 + water (O) | reverse of the addition of water to the C=C bond | 13.2 | 1.4 |
| CS(=O)(=O)c1cc(Cl)c(S(C)(=O)=O)[nH]1 + hydrogen chloride (Cl) = CS(=O)(=O)c1ccc(S(C)(=O)=O)[nH]1 + chlorine (ClCl) | reverse of the chlorination of the aromatic ring | 25.3 | 25.1 |
| CS(=O)(=O)c1cc([N+](=O)[O-])c(S(C)(=O)=O)[nH]1 + water (O) = CS(=O)(=O)c1ccc(S(C)(=O)=O)[nH]1 + nitric acid (O[N+](=O)[O-]) | reverse of the nitration of the aromatic ring with nitric acid | 24.6 | 23.2 |
| CCc1nc(C(=O)O)ccc1C=C(c1cocn1)C(O)(OC)C(N)=O = CCc1nc(C(=O)O)ccc1C=C(C(=O)C(N)=O)c1cocn1 + methanol (CO) | reverse of the addition of methanol to the carbonyl group | 7.7 | -6.4 |
| CCc1nc(C(=O)O)ccc1C(Br)C(Br)(C(=O)C(N)=O)c1cocn1 = CCc1nc(C(=O)O)ccc1C=C(C(=O)C(N)=O)c1cocn1 + bromine (BrBr) | reverse of the addition of bromine to the C=C bond | 11.9 | -0.3 |
| CC(=O)c1cc(C)cc(-c2cccc(Cl)c2)c1 + hydrogen chloride (Cl) = CC(=O)c1cc(C)cc(-c2ccccc2)c1 + chlorine (ClCl) | reverse of the chlorination of the aromatic ring | 29.3 | 28.6 |
| COC(C)(O)c1cc(C)cc(-c2ccccc2)c1 = CC(=O)c1cc(C)cc(-c2ccccc2)c1 + methanol (CO) | reverse of the addition of methanol to the carbonyl group | 7.1 | -6.2 |